# Vibrations, computed (isolated molecules, harmonic)

## O=C(O[C@H]1C[C@@H](C#Cc2ccccc2)CCO1)c1nnno1, C15H13N3O4

Vibrational wavenumbers, cm⁻¹: 18, 25, 42, 55, 63, 68, 91, 126, 132, 170, 184, 232, 250, 274, 296, 318, 369, 379, 405, 443, 470, 484, 497, 527, 536, 552, 595, 631, 647, 694, 701, 708, 730, 751, 769, 807, 809, 838, 857, 867, 894, 922, 935, 956, 966, 989, 1007, 1010, 1019, 1046, 1049, 1054, 1063, 1078, 1096, 1098, 1138, 1172, 1175, 1198, 1229, 1235, 1267, 1280, 1282, 1309, 1314, 1340, 1353, 1369, 1374, 1383, 1398, 1407, 1424, 1432, 1477, 1491, 1493, 1528, 1530, 1574, 1620, 1649, 1796, 2293, 3022, 3048, 3070, 3071, 3122, 3124, 3128, 3139, 3185, 3191, 3199, 3206, 3213
Zero-point energy: 167.0 kcal/mol
Entropy at 298.15 K (vibrations below 60 cm^-1 counted as 60): 582.4 J/(mol K)
Rotational constants (GHz): 0.555, 0.214, 0.187

## N#Cc1ccc(C2=C[C@H]2Oc2ccccc2)cc1, C16H11NO

Vibrational wavenumbers, cm⁻¹: 23, 30, 38, 61, 92, 110, 149, 189, 217, 238, 335, 372, 390, 407, 420, 468, 508, 517, 544, 552, 573, 595, 624, 648, 675, 704, 725, 765, 769, 796, 835, 841, 854, 863, 902, 919, 978, 980, 993, 997, 1011, 1027, 1035, 1041, 1049, 1081, 1104, 1125, 1170, 1183, 1191, 1202, 1219, 1262, 1266, 1310, 1327, 1335, 1357, 1370, 1438, 1491, 1531, 1539, 1604, 1636, 1652, 1655, 1795, 2280, 3103, 3183, 3190, 3195, 3197, 3204, 3211, 3213, 3214, 3218, 3281
Zero-point energy: 138.9 kcal/mol
Entropy at 298.15 K (vibrations below 60 cm^-1 counted as 60): 515.5 J/(mol K)
Rotational constants (GHz): 1.703, 0.143, 0.136

## CC(=O)c1cc(C(F)(F)F)ccn1, C8H6F3NO

Vibrational wavenumbers, cm⁻¹: 3, 46, 118, 125, 137, 163, 233, 291, 327, 363, 405, 424, 496, 503, 577, 586, 603, 674, 680, 755, 759, 839, 873, 947, 979, 997, 1011, 1047, 1098, 1115, 1138, 1194, 1213, 1271, 1286, 1314, 1366, 1397, 1450, 1466, 1474, 1512, 1616, 1655, 1761, 3059, 3131, 3173, 3187, 3223, 3224
Zero-point energy: 81.9 kcal/mol
Entropy at 298.15 K (vibrations below 60 cm^-1 counted as 60): 444.0 J/(mol K)
Rotational constants (GHz): 1.624, 0.472, 0.391

## C=C[C@H]1CN[C@](Oc2ccc3nn[nH]c3c2)([C@H](C)CNO)C1, C15H21N5O2

Vibrational wavenumbers, cm⁻¹: 8, 29, 53, 58, 65, 78, 92, 122, 154, 164, 199, 208, 228, 249, 253, 276, 305, 319, 322, 324, 349, 360, 382, 424, 436, 443, 474, 486, 522, 551, 591, 609, 636, 640, 685, 695, 697, 732, 762, 782, 799, 841, 850, 857, 878, 884, 891, 931, 935, 939, 958, 972, 976, 990, 1008, 1011, 1026, 1035, 1038, 1050, 1059, 1073, 1097, 1136, 1148, 1166, 1168, 1184, 1215, 1216, 1242, 1255, 1263, 1282, 1290, 1295, 1306, 1317, 1326, 1329, 1344, 1349, 1372, 1380, 1381, 1389, 1401, 1415, 1417, 1464, 1466, 1482, 1485, 1495, 1505, 1520, 1521, 1527, 1537, 1629, 1672, 1694, 2989, 2999, 3032, 3035, 3063, 3093, 3101, 3105, 3116, 3134, 3145, 3145, 3152, 3206, 3217, 3220, 3236, 3490, 3540, 3681, 3838
Zero-point energy: 225.8 kcal/mol
Entropy at 298.15 K (vibrations below 60 cm^-1 counted as 60): 616.7 J/(mol K)
Rotational constants (GHz): 0.385, 0.182, 0.140

## C=C[C@H]1CN[C@](Oc2ccc3nn[nH]c3c2)([C@@H](C)CNO)C1, C15H21N5O2

Vibrational wavenumbers, cm⁻¹: 19, 33, 37, 56, 68, 84, 99, 124, 137, 156, 193, 202, 239, 252, 261, 274, 287, 304, 319, 322, 344, 362, 408, 420, 442, 453, 478, 482, 520, 546, 574, 581, 593, 649, 658, 680, 696, 697, 775, 786, 801, 826, 842, 867, 884, 899, 903, 924, 938, 951, 970, 973, 978, 988, 1002, 1008, 1022, 1042, 1057, 1067, 1078, 1093, 1099, 1115, 1132, 1158, 1172, 1176, 1188, 1221, 1242, 1268, 1276, 1282, 1286, 1291, 1298, 1311, 1323, 1324, 1328, 1347, 1368, 1382, 1384, 1394, 1401, 1415, 1420, 1467, 1469, 1481, 1488, 1499, 1507, 1512, 1515, 1519, 1539, 1631, 1672, 1695, 2998, 3020, 3034, 3046, 3054, 3063, 3078, 3108, 3108, 3117, 3128, 3131, 3145, 3198, 3217, 3236, 3236, 3514, 3580, 3680, 3843
Zero-point energy: 225.7 kcal/mol
Entropy at 298.15 K (vibrations below 60 cm^-1 counted as 60): 617.1 J/(mol K)
Rotational constants (GHz): 0.338, 0.212, 0.150

## C=C[C@H]1CN[C@@](Oc2ccc3nn[nH]c3c2)([C@H](C)CNO)C1, C15H21N5O2

Vibrational wavenumbers, cm⁻¹: 26, 39, 44, 54, 77, 94, 112, 133, 136, 158, 179, 187, 218, 251, 253, 271, 283, 300, 317, 334, 359, 367, 417, 441, 461, 472, 473, 481, 508, 534, 565, 578, 596, 650, 663, 688, 696, 728, 773, 781, 807, 839, 853, 876, 892, 900, 914, 927, 935, 958, 970, 972, 988, 1005, 1008, 1015, 1024, 1041, 1043, 1055, 1073, 1082, 1099, 1131, 1141, 1162, 1170, 1194, 1195, 1210, 1232, 1244, 1261, 1267, 1287, 1290, 1296, 1315, 1325, 1328, 1340, 1364, 1368, 1383, 1387, 1402, 1407, 1413, 1415, 1460, 1480, 1485, 1493, 1506, 1513, 1517, 1526, 1534, 1539, 1630, 1671, 1693, 2975, 3020, 3023, 3031, 3040, 3049, 3067, 3086, 3109, 3128, 3138, 3141, 3152, 3196, 3216, 3237, 3239, 3466, 3528, 3682, 3836
Zero-point energy: 225.7 kcal/mol
Entropy at 298.15 K (vibrations below 60 cm^-1 counted as 60): 614.0 J/(mol K)
Rotational constants (GHz): 0.486, 0.164, 0.154